# Computed bond dissociation enthalpies (gas phase, 298.15 K, some bonds left out, ±0.5 kcal/mol)

## O=C1CC(C(F)(F)F)CN1Br

bond: radicals formed; bond dissociation enthalpy (kcal/mol)
C-F: O=C1CC([C](F)F)CN1Br + [F] (fluorine atom); 127.4
C-H: O=C1C[C](C(F)(F)F)CN1Br + [H] (hydrogen atom); 100.0
C-C: O=C1C[CH]CN1Br + F[C](F)F; 97.8
C-H: O=C1[CH]C(C(F)(F)F)CN1Br + [H] (hydrogen atom); 96.7
C-H: O=C1CC(C(F)(F)F)[CH]N1Br + [H] (hydrogen atom); 94.5
Br-N: O=C1CC(C(F)(F)F)C[N]1 + [Br] (bromine atom); 54.1

## COC(O)CC#N

C-C: [CH2]C(O)OC + [C]#N; 121.5
O-H: COC([O])CC#N + [H] (hydrogen atom); 108.3
C-O: CO[CH]CC#N + [OH] (hydroxyl radical); 99.7
C-H: [CH2]OC(O)CC#N + [H] (hydrogen atom); 97.7
C-H: CO[C](O)CC#N + [H] (hydrogen atom); 97.5
C-H: COC(O)[CH]C#N + [H] (hydrogen atom); 96.4
C-O: C[O] (methoxy radical) + N#CC[CH]O; 91.3
C-O: [CH3] (methyl radical) + N#CCC([O])O; 86.3
C-C: CO[CH]O + [CH2]C#N; 82.3

## C=CC=C(C(=O)Oc1ccccc1)C(F)F

C-C: [CH]=C (vinyl radical) + [CH]=C(C(=O)Oc1ccccc1)C(F)F; 118.2
C-H: C=CC=C(C(=O)Oc1[c]cccc1)C(F)F + [H] (hydrogen atom); 114.0
C-H: C=CC=C(C(=O)Oc1cc[c]cc1)C(F)F + [H] (hydrogen atom); 113.4
C-H: C=CC=C(C(=O)Oc1c[c]ccc1)C(F)F + [H] (hydrogen atom); 113.0
C-H: [CH]=CC=C(C(=O)Oc1ccccc1)C(F)F + [H] (hydrogen atom); 112.1
C-C: C=CC=[C]C(=O)Oc1ccccc1 + F[CH]F; 104.1
C-H: C=C[C]=C(C(=O)Oc1ccccc1)C(F)F + [H] (hydrogen atom); 102.7
C-O: C=CC=C(C([O])=O)C(F)F + [c]1ccccc1 (phenyl radical); 101.4
C-F: C=CC=C([CH]F)C(=O)Oc1ccccc1 + [F] (fluorine atom); 101.0
C-H: C=[C]C=C(C(=O)Oc1ccccc1)C(F)F + [H] (hydrogen atom); 99.5
C-H: C=CC=C([C](F)F)C(=O)Oc1ccccc1 + [H] (hydrogen atom); 89.1
C-O: C=CC=C([C]=O)C(F)F + [O]c1ccccc1 (phenoxy radical); 75.5

## CS(=O)(=O)C(N)CC(F)(F)F

C-F: CS(=O)(=O)C(N)C[C](F)F + [F] (fluorine atom); 127.1
C-H: [CH2]S(=O)(=O)C(N)CC(F)(F)F + [H] (hydrogen atom); 104.6
C-H: CS(=O)(=O)C(N)[CH]C(F)(F)F + [H] (hydrogen atom); 103.5
N-H: CS(=O)(=O)C([NH])CC(F)(F)F + [H] (hydrogen atom); 103.1
C-C: [CH2]C(N)S(C)(=O)=O + F[C](F)F; 98.7
C-N: CS(=O)(=O)[CH]CC(F)(F)F + [NH2] (amino radical); 88.7
C-H: CS(=O)(=O)[C](N)CC(F)(F)F + [H] (hydrogen atom); 87.7
C-C: CS(=O)(=O)[CH]N + [CH2]C(F)(F)F; 82.1
C-S: [CH3] (methyl radical) + NC(CC(F)(F)F)[S](=O)=O; 70.0
C-S: C[S](=O)=O + N[CH]CC(F)(F)F; 64.1

## C#CC1(NC(=O)c2ccccn2)CCCS1

C-H: [C]#CC1(NC(=O)c2ccccn2)CCCS1 + [H] (hydrogen atom); 129.6
C-H: C#CC1(NC(=O)c2[c]cccn2)CCCS1 + [H] (hydrogen atom); 115.5
C-H: C#CC1(NC(=O)c2cc[c]cn2)CCCS1 + [H] (hydrogen atom); 113.8
C-H: C#CC1(NC(=O)c2c[c]ccn2)CCCS1 + [H] (hydrogen atom); 112.2
C-C: [C]#C + O=C(N[C]1CCCS1)c1ccccn1; 110.1
N-H: C#CC1([N]C(=O)c2ccccn2)CCCS1 + [H] (hydrogen atom); 109.9
C-H: C#CC1(NC(=O)c2ccc[c]n2)CCCS1 + [H] (hydrogen atom); 108.1
C-C: C#CC1(N[C]=O)CCCS1 + [c]1ccccn1; 99.9
C-H: C#CC1(NC(=O)c2ccccn2)[CH]CCS1 + [H] (hydrogen atom); 98.7
C-H: C#CC1(NC(=O)c2ccccn2)C[CH]CS1 + [H] (hydrogen atom); 98.7
C-N: C#CC1([NH])CCCS1 + O=[C]c1ccccn1; 98.0
C-H: C#CC1(NC(=O)c2ccccn2)CC[CH]S1 + [H] (hydrogen atom); 92.3
C-N: C#C[C]1CCCS1 + [NH]C(=O)c1ccccn1; 79.3

## CC1CCNCO1

C-H: [CH2]C1CCNCO1 + [H] (hydrogen atom); 102.8
C-H: CC1[CH]CNCO1 + [H] (hydrogen atom); 101.2
N-H: CC1CC[N]CO1 + [H] (hydrogen atom); 98.7
C-H: CC1CCN[CH]O1 + [H] (hydrogen atom); 96.8
C-H: CC1C[CH]NCO1 + [H] (hydrogen atom); 95.2
C-H: C[C]1CCNCO1 + [H] (hydrogen atom); 94.7
C-C: [CH3] (methyl radical) + [CH]1CCNCO1; 88.7

## Cc1ccc(C2COC(=O)C2C(C)(C)C)cc1

C-H: Cc1[c]cc(C2COC(=O)C2C(C)(C)C)cc1 + [H] (hydrogen atom); 112.7
C-H: Cc1c[c]c(C2COC(=O)C2C(C)(C)C)cc1 + [H] (hydrogen atom); 111.7
C-C: [CH3] (methyl radical) + CC(C)(C)C1C(=O)OCC1c1cc[c]cc1; 103.7
C-H: [CH2]C(C)(C)C1C(=O)OCC1c1ccc(C)cc1 + [H] (hydrogen atom); 102.2
C-C: Cc1cc[c]cc1 + CC(C)(C)C1[CH]COC1=O; 101.4
C-H: Cc1ccc(C2[CH]OC(=O)C2C(C)(C)C)cc1 + [H] (hydrogen atom); 97.0
C-H: Cc1ccc(C2COC(=O)[C]2C(C)(C)C)cc1 + [H] (hydrogen atom); 91.3
C-H: [CH2]c1ccc(C2COC(=O)C2C(C)(C)C)cc1 + [H] (hydrogen atom); 89.5
C-H: Cc1ccc([C]2COC(=O)C2C(C)(C)C)cc1 + [H] (hydrogen atom); 86.7
C-C: C[C](C)C1C(=O)OCC1c1ccc(C)cc1 + [CH3] (methyl radical); 86.3
C-C: Cc1ccc(C2[CH]C(=O)OC2)cc1 + C[C](C)C (tert-butyl radical); 82.3

## C(=CCC1CC1)=Cc1ccncc1

C-H: C(=CCC1CC1)=Cc1[c]cncc1 + [H] (hydrogen atom); 113.4
C-H: C(=CCC1[CH]C1)=Cc1ccncc1 + [H] (hydrogen atom); 108.9
C-H: C(=CCC1CC1)=Cc1c[c]ncc1 + [H] (hydrogen atom); 107.2
C-H: C(=CC[C]1CC1)=Cc1ccncc1 + [H] (hydrogen atom); 106.6
C-C: [CH]=C=CCC1CC1 + [c]1ccncc1; 95.7
C-H: [C](=C=CCC1CC1)c1ccncc1 + [H] (hydrogen atom); 87.3
C-C: [CH2]C=C=Cc1ccncc1 + [CH]1CC1; 86.6
C-H: C(=C[CH]C1CC1)=Cc1ccncc1 + [H] (hydrogen atom); 84.7
C-H: [C](=C=Cc1ccncc1)CC1CC1 + [H] (hydrogen atom); 82.5
C-C: [CH]=C=Cc1ccncc1 + [CH2]C1CC1; 72.0